Bond lengths and angles, computed (gas phase, atoms numbered as in the SMILES, hydrogens last)

**C[C@H](Br)[Si@](C)(CF)C(F)(F)c1[nH]cnc1O**

bond	length (Å)
C1-C2	1.519
C2-Br3	1.971
C2-Si4	1.878
Si4-C5	1.851
Si4-C6	1.888
C6-F7	1.408
Si4-C8	1.930
C8-F9	1.381
C8-F10	1.391
C8-C11	1.478
C11:N12	1.382
N12:C13	1.346
C13:N14	1.321
N14:C15	1.356
C15-O16	1.352
C15:C11	1.371

angle	value (degrees)
C1-C2-Br3	109.4
C1-C2-Si4	114.7
Br3-C2-Si4	106.9
C2-Si4-C5	112.1
C2-Si4-C6	109.6
C2-Si4-C8	109.8
C5-Si4-C6	110.9
C5-Si4-C8	108.3
C6-Si4-C8	105.9
Si4-C6-F7	108.4
Si4-C8-F9	109.5
Si4-C8-F10	106.7
Si4-C8-C11	118.2
F9-C8-F10	104.4

**O=C(CCCl)[N+](=O)[O-]**

bond	length (Å)
O1=C2	1.182
C2-C3	1.494
C3-C4	1.515
C4-Cl5	1.779
C2-N6	1.559
N6=O7	1.223
N6-O8	1.210

angle	value (degrees)
O1-C2-C3	129.1
O1-C2-N6	117.4
C3-C2-N6	113.5
C2-C3-C4	110.1
C3-C4-Cl5	109.6
C2-N6-O7	116.0
C2-N6-O8	116.7
O7-N6-O8	127.2

**CSCN(C)C(=O)CC#N**

bond	length (Å)
C1-S2	1.802
S2-C3	1.808
C3-N4	1.448
N4-C5	1.453
N4-C6	1.359
C6=O7	1.218
C6-C8	1.532
C8-C9	1.461
C9#N10	1.156

angle	value (degrees)
C1-S2-C3	99.1
S2-C3-N4	113.7
C3-N4-C5	116.4
C3-N4-C6	117.9
C5-N4-C6	124.7
N4-C6-O7	123.7
N4-C6-C8	117.1
O7-C6-C8	119.1
C6-C8-C9	111.8
C8-C9-N10	177.9

**N#C[C@](N)(CCCl)c1ccc(N)cc1**

bond	length (Å)
N1#C2	1.157
C2-C3	1.484
C3-N4	1.462
C3-C5	1.541
C5-C6	1.514
C6-Cl7	1.785
C3-C8	1.520
C8:C9	1.396
C9:C10	1.385
C10:C11	1.398
C11-N12	1.392
C11:C13	1.394
C13:C14	1.389
C14:C8	1.391

angle	value (degrees)
N1-C2-C3	177.6
C2-C3-N4	111.1
C2-C3-C5	108.1
C2-C3-C8	110.1
N4-C3-C5	107.1
N4-C3-C8	109.3
C5-C3-C8	111.1
C3-C5-C6	113.1
C5-C6-Cl7	109.9
C3-C8-C9	118.6
C3-C8-C14	122.8
C9-C8-C14	118.5
C8-C9-C10	120.8
C9-C10-C11	120.6

**C=CCC1=C[C@H](Cl)C1**

bond	length (Å)
C1=C2	1.331
C2-C3	1.502
C3-C4	1.490
C4=C5	1.342
C5-C6	1.500
C6-Cl7	1.789
C6-C8	1.555
C8-C4	1.518

angle	value (degrees)
C1-C2-C3	124.2
C2-C3-C4	111.6
C3-C4-C5	134.9
C3-C4-C8	130.7
C5-C4-C8	94.4
C4-C5-C6	93.6
C5-C6-Cl7	116.1
C5-C6-C8	86.9
Cl7-C6-C8	115.4
C6-C8-C4	84.9

**C=C[C@](O)(CCC)OC**

bond	length (Å)
C1=C2	1.329
C2-C3	1.504
C3-O4	1.408
C3-C5	1.525
C5-C6	1.521
C6-C7	1.522
C3-O8	1.415
O8-C9	1.419

angle	value (degrees)
C1-C2-C3	125.2
C2-C3-O4	108.0
C2-C3-C5	111.6
C2-C3-O8	110.7
O4-C3-C5	111.4
O4-C3-O8	110.6
C5-C3-O8	104.4
C3-C5-C6	114.6
C5-C6-C7	111.5
C3-O8-C9	114.6